Calculated forces (eV/Å, ±0.009) and positions (Å), a distorted molecule. Atoms in the order of the SMILES, hydrogens last

**CP(C)[C@@H]1O[C@H]1c1ccc(N)cc1**

Energy above the relaxed shape: 10.72 eV

{"atoms": ["C", "P", "C", "C", "O", "C", "C", "C", "C", "C", "N", "C", "C", "H", "H", "H", "H", "H", "H", "H", "H", "H", "H", "H", "H", "H", "H"],
 "forces": [[0.01, 0.01, 5.23], [-3.48, -2.47, 1.18], [-3.13, 18.76, 0.78], [1.69, 0.07, -2.63], [-1.42, 0.64, 1.16], [10.42, 5.26, 7.81], [-9.4, -8.23, -9.85], [2.49, 0.28, 1.98], [-2.2, 7.63, 1.24], [2.49, -6.11, -1.12], [-7.1, 7.77, -1.83], [17.27, -11.05, 5.88], [2.5, 7.58, 6.14], [2.46, -0.24, -2.23], [0.28, 0.73, -0.99], [-1.87, -0.78, -1.64], [-1.91, -3.22, 0.0], [0.42, 0.82, -0.88], [5.81, -14.64, -0.28], [-0.46, 0.06, 0.01], [-2.17, 1.37, -2.36], [-1.99, -0.48, -1.05], [0.12, -2.47, -0.62], [2.35, -3.68, -1.15], [3.25, -1.92, 3.26], [-17.22, 6.52, -7.18], [0.8, -2.2, -0.86]],
 "positions": [[1.7, 3.84, 0.82], [2.57, 2.23, 0.45], [2.7, 1.37, 2.16], [0.8, 1.34, 0.21], [-0.13, 1.2, 1.2], [0.25, -0.02, 0.57], [-0.52, -0.85, 0.01], [-0.21, -2.22, -0.28], [-0.96, -3.12, -1.07], [-2.23, -2.44, -1.61], [-2.9, -3.47, -2.31], [-2.64, -1.08, -1.53], [-1.67, -0.45, -0.91], [0.81, 3.76, 1.72], [1.13, 4.19, 0.0], [2.52, 4.52, 1.34], [3.53, 2.28, 2.54], [1.81, 1.38, 2.83], [2.95, 0.55, 2.18], [0.41, 1.71, -0.74], [1.07, -0.6, 1.38], [0.81, -2.45, 0.23], [-0.7, -4.1, -1.07], [-2.62, -4.29, -2.64], [-3.73, -3.03, -3.1], [-3.37, -0.83, -1.83], [-1.95, 0.69, -0.66]]}